**Computed reaction energies (isolated molecules, 298.15 K, ±0.7 kcal/mol)**

reaction,type,heat of reaction (kcal/mol),ΔG (kcal/mol)
CP(C)c1nnc([N+](=O)[O-])[nH]1 + O = CP(C)c1nnc[nH]1 + O[N+](=O)[O-],reverse of the nitration of the aromatic ring with nitric acid,22.6,21.2
CC + CCc1nc(NC=O)cs1 = CCc1nc(NC(C)=O)cs1 + C,reverse of the exchange of groups with methane,-8.9,-8.8
CC(=O)CC(=O)OC(=O)Cc1ccnc([N+](=O)[O-])c1 + O = CC(=O)CC(=O)OC(=O)Cc1ccncc1 + O[N+](=O)[O-],reverse of the nitration of the aromatic ring with nitric acid,27.8,26.2